Calculated proton affinities (gas phase, 298.15 K, ±0.5 kcal/mol)

**CC(C)c1coc(Cc2ccccc2)n1**

| ion formed | atom | proton affinity (kcal/mol) |
| --- | --- | --- |
| CC(C)c1coc(Cc2ccccc2)[nH+]1 | N | 227.2 |

**CC(C)(C)c1nc2ccc(C3CC3)cc2[nH]1**

| ion formed | atom | proton affinity (kcal/mol) |
| --- | --- | --- |
| CC(C)(C)c1[nH]c2cc(C3CC3)ccc2[nH+]1 | N | 237.8 |

**CC#CCC(=NC)OC**

| ion formed | atom | proton affinity (kcal/mol) |
| --- | --- | --- |
| CC#CCC(=[NH+]C)OC | N | 234.6 |
| CC#CCC(=NC)[OH+]C | O | 195.1 |

**C=Cc1coc(OC(C)=O)n1**

| ion formed | atom | proton affinity (kcal/mol) |
| --- | --- | --- |
| C=Cc1coc(OC(C)=O)[nH+]1 | N | 219.9 |

**CC(C)(C)CC(=O)NCC(=O)O**

| ion formed | atom | proton affinity (kcal/mol) |
| --- | --- | --- |
| CC(C)(C)CC(=[OH+])NCC(=O)O | O | 216.6 |

**[SiH3]c1cnco1**

| ion formed | atom | proton affinity (kcal/mol) |
| --- | --- | --- |
| [SiH3]c1c[nH+]co1 | N | 212.1 |

**COc1nc(NC(C)=O)c[nH]1**

| ion formed | atom | proton affinity (kcal/mol) |
| --- | --- | --- |
| COc1[nH]cc(NC(C)=O)[nH+]1 | N | 229.2 |
| COc1nc(NC(C)=[OH+])c[nH]1 | O | 226.3 |
| C[OH+]c1nc(NC(C)=O)c[nH]1 | O | 176.4 |

**CC1CCCSC1CCl**

| ion formed | atom | proton affinity (kcal/mol) |
| --- | --- | --- |
| CC1CCC[SH+]C1CCl | S | 206.1 |

**CC(C)c1cccc(C(=O)CS)c1**

| ion formed | atom | proton affinity (kcal/mol) |
| --- | --- | --- |
| CC(C)c1cccc(C(=[OH+])CS)c1 | O | 205.2 |
| CC(C)c1cccc(C(=O)C[SH2+])c1 | S | 194.5 |

**C=C(C)OC(F)(F)F**

| ion formed | atom | proton affinity (kcal/mol) |
| --- | --- | --- |
| C=C(C)[OH+]C(F)(F)F | O | 163.4 |

**COC(=O)CNC(=O)c1cccc(C)c1**

| ion formed | atom | proton affinity (kcal/mol) |
| --- | --- | --- |
| COC(=O)CNC(=[OH+])c1cccc(C)c1 | O | 221.6 |